Vibrations, calculated (gas phase, harmonic):

NCc1cccc(/C=C/CS)c1, C10H13NS

Frequencies (harmonic, cm-1): 17, 40, 60, 97, 105, 171, 225, 240, 270, 280, 304, 348, 417, 445, 461, 539, 605, 614, 699, 714, 743, 789, 812, 848, 856, 915, 927, 951, 987, 993, 1007, 1016, 1026, 1069, 1091, 1119, 1174, 1184, 1185, 1195, 1263, 1270, 1286, 1328, 1333, 1348, 1363, 1428, 1475, 1482, 1516, 1520, 1632, 1650, 1660, 1701, 2705, 2996, 3054, 3059, 3116, 3132, 3169, 3170, 3176, 3199, 3200, 3504, 3594
Zero-point energy: 544 kJ/mol
Entropy at 298.15 K (vibrations below 60 cm^-1 counted as 60): 471.6 J/(mol K)
Rotational constants (GHz): 1.340, 0.345, 0.287

C(=C/C1CCOCC1)/c1cccnn1, C11H14N2O

Frequencies (harmonic, cm-1): 28, 47, 72, 122, 165, 204, 248, 271, 338, 374, 400, 411, 440, 477, 529, 581, 597, 637, 705, 747, 766, 816, 827, 843, 856, 904, 932, 956, 999, 1001, 1004, 1010, 1034, 1039, 1065, 1099, 1113, 1125, 1146, 1171, 1175, 1198, 1210, 1243, 1263, 1272, 1296, 1306, 1323, 1346, 1371, 1386, 1395, 1417, 1423, 1446, 1473, 1479, 1486, 1502, 1512, 1588, 1627, 1693, 2978, 2986, 3025, 3032, 3062, 3081, 3099, 3104, 3108, 3128, 3161, 3190, 3198, 3214
Zero-point energy: 621 kJ/mol
Entropy at 298.15 K (vibrations below 60 cm^-1 counted as 60): 453.6 J/(mol K)
Rotational constants (GHz): 1.615, 0.353, 0.318

COC(=O)CC(=O)OCc1ccc(C#N)cc1, C12H11NO4

Frequencies (harmonic, cm-1): 10, 20, 34, 50, 68, 98, 117, 148, 156, 168, 225, 244, 267, 308, 326, 386, 405, 417, 425, 510, 548, 556, 587, 620, 652, 694, 718, 738, 791, 826, 844, 861, 875, 928, 969, 975, 1000, 1037, 1040, 1050, 1075, 1136, 1185, 1187, 1200, 1216, 1222, 1237, 1239, 1298, 1310, 1326, 1344, 1382, 1410, 1450, 1456, 1481, 1486, 1498, 1508, 1552, 1616, 1663, 1799, 1814, 2279, 3070, 3072, 3086, 3126, 3146, 3154, 3180, 3188, 3204, 3210, 3219
Zero-point energy: 561 kJ/mol
Entropy at 298.15 K (vibrations below 60 cm^-1 counted as 60): 543.3 J/(mol K)
Rotational constants (GHz): 0.839, 0.233, 0.194